**Proton affinities (computed, isolated molecules, 298.15 K, machine-learned potential, ±0.02 eV)**

O=C(O)CCC(=O)c1ccc(Cl)cc1:

ion formed: atom; proton affinity (eV)
O=C(O)CCC(=[OH+])c1ccc(Cl)cc1: O; 9.266

CC(O)=CC(F)(F)F:

CC([OH2+])=CC(F)(F)F: O; 7.375